Electron affinities of radicals (calculated, gas phase, 298.15 K, ±0.02 eV)

radical	anion	electron affinity (eV)
[NH]CC(Cl)C1CNSC1	[NH-]CC(Cl)C1CNSC1	1.915
NCC(Cl)C1C[N]SC1	NCC(Cl)C1C[N-]SC1	1.081
[NH]CC(F)(F)n1ncnn1	[NH-]CC(F)(F)n1ncnn1	1.666
[NH]CC(F)C1SCCS1	[NH-]CC(F)C1SCCS1	1.325
[NH]C(=O)C1(CN)CCOCC1	[NH-]C(=O)C1(CN)CCOCC1	3.249
[NH]CC1(Cl)CCCOC1	[NH-]CC1(Cl)CCCOC1	1.334
[NH]CC1(Cl)CCNCC1	[NH-]CC1(Cl)CCNCC1	1.294
NCC1(Cl)CC[N]CC1	NCC1(Cl)CC[N-]CC1	1.180
[NH]CC1(Cl)CCSC1	[NH-]CC1(Cl)CCSC1	1.466